# Reaction thermochemistry (computed, isolated molecules, 298.15 K, machine-learned potential, ±0.7 kcal/mol)

{"reaction": "CS(=O)(=O)C(C=O)C=CC1CO1 + CO → COC(O)C(C=CC1CO1)S(C)(=O)=O", "type": "addition of methanol to the carbonyl group", "heat_of_reaction_kcal_per_mol": -16.9}
{"reaction": "CS(=O)(=O)C(C=O)C=CC1CO1 + Br → CS(=O)(=O)C(C=O)C(Br)CC1CO1", "type": "addition of hydrogen bromide to the C=C bond", "heat_of_reaction_kcal_per_mol": -14.8}
{"reaction": "CC(C)(C)c1cccs1 + C → CC(C)C + Cc1cccs1", "type": "exchange of groups with methane", "heat_of_reaction_kcal_per_mol": 4.6}
{"reaction": "CC(C)(C)c1cccs1 + O[N+](=O)[O-] → CC(C)(C)c1cc([N+](=O)[O-])cs1 + O", "type": "nitration of the aromatic ring with nitric acid", "heat_of_reaction_kcal_per_mol": -29.9}
{"reaction": "Cc1ccc(-c2cc(C(C)C)n[nH]2)cc1 + ClCl → Cc1ccc(-c2cc(C(C)C)n[nH]2)cc1Cl + Cl", "type": "chlorination of the aromatic ring", "heat_of_reaction_kcal_per_mol": -30.0}
{"reaction": "Cc1ccc(-c2cc(C(C)C)n[nH]2)cc1 + O[N+](=O)[O-] → Cc1ccc(-c2cc(C(C)C)n[nH]2)cc1[N+](=O)[O-] + O", "type": "nitration of the aromatic ring with nitric acid", "heat_of_reaction_kcal_per_mol": -28.3}
{"reaction": "C=CN1CC([N+](=O)[O-])CC1=O + ClCl → C=CN1CC(Cl)([N+](=O)[O-])CC1=O + Cl", "type": "chlorination of a saturated carbon", "heat_of_reaction_kcal_per_mol": -24.4}
{"reaction": "C=CN1CC([N+](=O)[O-])CC1=O + 3 [H][H] → C=CN1CC(N)CC1=O + 2 O", "type": "reduction of the nitro group with hydrogen", "heat_of_reaction_kcal_per_mol": -106.0}